Computed tautomeric equilibria (isolated molecules, 298.15 K, ±0.04 eV)

{"tautomer_a": "CCOC(OC1CCCCC1)=[N+]([O-])O", "tautomer_b": "CCOC(OC1CCCCC1)[N+](=O)[O-]", "delta_h_a_to_b_ev": -0.729, "delta_g_a_to_b_ev": -0.710}
{"tautomer_a": "CCOC(Oc1nnc(COC#N)[nH]1)C1CCNC1", "tautomer_b": "CCOC(Oc1n[nH]c(COC#N)n1)C1CCNC1", "delta_h_a_to_b_ev": -0.139, "delta_g_a_to_b_ev": -0.147}
{"tautomer_a": "CCOC(Oc1nc(COC#N)n[nH]1)C1CCNC1", "tautomer_b": "CCOC(Oc1n[nH]c(COC#N)n1)C1CCNC1", "delta_h_a_to_b_ev": 0.196, "delta_g_a_to_b_ev": 0.150}
{"tautomer_a": "CCOC1(C(O)=NC2CCCCC2)CCCNC1", "tautomer_b": "CCOC1(C(=O)NC2CCCCC2)CCCNC1", "delta_h_a_to_b_ev": -0.650, "delta_g_a_to_b_ev": -0.648}
{"tautomer_a": "C=C(O)C1(OCC)CCCCCC1N=c1cccc[nH]1", "tautomer_b": "CCOC1(C(C)=O)CCCCCC1Nc1ccccn1", "delta_h_a_to_b_ev": -1.156, "delta_g_a_to_b_ev": -1.177}
{"tautomer_a": "C=C(O)C1(OCC)CCCCCC1Nc1ccccn1", "tautomer_b": "CCOC1(C(C)=O)CCCCCC1Nc1ccccn1", "delta_h_a_to_b_ev": -0.654, "delta_g_a_to_b_ev": -0.690}
{"tautomer_a": "CCOC1(C(C)=O)CCCCCC1N=c1cccc[nH]1", "tautomer_b": "CCOC1(C(C)=O)CCCCCC1Nc1ccccn1", "delta_h_a_to_b_ev": -0.620, "delta_g_a_to_b_ev": -0.597}
{"tautomer_a": "CCOC1(C=NO)CCC(CN=c2ccnc(C(C)=O)[nH]2)C1", "tautomer_b": "CCOC1(C=NO)CCC(CNc2ccnc(C(C)=O)n2)C1", "delta_h_a_to_b_ev": -0.482, "delta_g_a_to_b_ev": -0.448}
{"tautomer_a": "CCOC1(CN=O)CCC(CN=c2ccnc(C(C)=O)[nH]2)C1", "tautomer_b": "CCOC1(C=NO)CCC(CNc2ccnc(C(C)=O)n2)C1", "delta_h_a_to_b_ev": -1.009, "delta_g_a_to_b_ev": -0.938}
{"tautomer_a": "CCOC1(CN=O)CCC(CNc2ccnc(C(C)=O)n2)C1", "tautomer_b": "CCOC1(C=NO)CCC(CNc2ccnc(C(C)=O)n2)C1", "delta_h_a_to_b_ev": -0.672, "delta_g_a_to_b_ev": -0.608}
{"tautomer_a": "CCOC1(C=NO)CCC(CN=c2cc[nH]c(C(C)=O)n2)C1", "tautomer_b": "CCOC1(C=NO)CCC(CNc2ccnc(C(C)=O)n2)C1", "delta_h_a_to_b_ev": -0.595, "delta_g_a_to_b_ev": -0.538}